**Computed proton affinities (isolated molecules, 298.15 K, from a machine-learned potential, ±2 kJ/mol)**

N#Cc1ccc(C(O)C(=O)CS)cc1:

ion formed,atom,proton affinity (kJ/mol)
N#Cc1ccc(C(O)C(=[OH+])CS)cc1,O,820
[NH+]#Cc1ccc(C(O)C(=O)CS)cc1,N,813
N#Cc1ccc(C(O)C(=O)C[SH2+])cc1,S,787

N#Cc1ccc(CC(=O)C(N)O)cc1:

ion formed,atom,proton affinity (kJ/mol)
N#Cc1ccc(CC(=O)C([NH3+])O)cc1,N,874
N#Cc1ccc(CC(=[OH+])C(N)O)cc1,O,828
[NH+]#Cc1ccc(CC(=O)C(N)O)cc1,N,820

NC(=O)C(O)C(=O)CC1CCC1:

ion formed,atom,proton affinity (kJ/mol)
NC(=[OH+])C(O)C(=O)CC1CCC1,O,876